# Computed conformers of CSc1cccc2cc(S(C)(=O)=O)[nH]c12 (gas phase, atoms numbered as in the SMILES, hydrogens last, ±0.1 kcal/mol)

conformer  shape                                 relative energy (kcal/mol)
1          C1-S2-C3-C4 98°; C8-C9-S10-C11 87°    0.00
2          C1-S2-C3-C4 -100°; C8-C9-S10-C11 88°  0.20
3          C1-S2-C3-C4 -97°; C8-C9-S10-C11 87°   0.21
4          C1-S2-C3-C4 -5°; C8-C9-S10-C11 -88°   0.36